## Calculated enthalpies of isomers (isolated molecules, 298.15 K)

### C7H12O2Si (±0.5 kcal/mol)

isomer: ΔH relative to the lowest isomer listed (kcal/mol)
C=CCC(=O)/C=C/[C@H](O)[SiH3]: 45.7
C#CC[C@H](C[SiH3])OC(C)=O: 39.7
C=C(C)COC(=O)/C=C\[SiH3]: 29.2
CC[SiH2]OCc1ccco1: 0.0

### C9H12F2N2S (±0.2 kcal/mol)

N#C[C@H]1[C@@H]2[C@H](CN[C@@H]1F)CSC[C@@H]2F: 5.8
N#C[C@H]1[C@H]2[C@H](CN[C@@H]1F)CSC[C@H]2F: 0.8
N#C[C@H]1[C@@H]2[C@H](CN[C@H]1F)CSC[C@H]2F: 0.5
N#C[C@H]1[C@@H]2[C@H](CN[C@@H]1F)CSC[C@H]2F: 0.0

### C9H9BN2O5 (±0.3 kcal/mol)

O=C(Cc1ccc([N+](=O)[O-])cc1)/N=C/B(O)O: 0.3
O=C(Cc1ccc([N+](=O)[O-])cc1)/N=C\B(O)O: 0.0

### C7H14BrNO (±0.2 kcal/mol)

CN(C)[C@H]1CCC[C@@H](Br)O1: 3.4
CN(C)[C@H]1CCC[C@H](Br)O1: 0.0

### C12H15NO5 (±0.8 kcal/mol)

COC(Cc1ccc([N+](=O)[O-])cc1)(OC)C(C)=O: 73.8
COCC[C@H](OC(C)=O)c1ccc([N+](=O)[O-])cc1: 58.6
CO[C@](O)(CC(C)=O)Cc1ccc([N+](=O)[O-])cc1: 56.0
COc1ccc(CC(=O)O[C@H](C)C[N+](=O)[O-])cc1: 55.4
CC(=O)C[C@H](O)[C@H](O)Cc1ccc([N+](=O)[O-])cc1: 52.9
CC(=O)O[C@H](CCCO)c1ccc([N+](=O)[O-])cc1: 48.1
CC(=O)O[C@H](CCO)Cc1ccc([N+](=O)[O-])cc1: 44.7
CC[C@H](CC(=O)O)c1cc(NO)ccc1C(=O)O: 0.0

### C3H4BrClO (±0.3 kcal/mol)

Cl/C=C\OCBr: 30.2
O[C@H](Cl)/C=C\Br: 20.1
O=C(Br)CCCl: 0.0

### C10H11FO3S2 (±0.7 kcal/mol)

CS(=O)(=O)COC(=S)Cc1ccc(F)cc1: 16.1
CS(=O)(=O)CSC(=O)Cc1ccc(F)cc1: 0.0

### C7H10N2O (±0.5 kcal/mol)

COc1nc(C2CC2)c[nH]1: 34.4
NCc1ccc(CO)cn1: 17.2
COc1cccc(CN)n1: 15.0
NCc1cccc(CO)n1: 13.2
CN(C)c1cccc(O)n1: 7.5
CCc1c[nH]c(C(C)=O)n1: 0.0